**Computed electron affinities of radicals (isolated molecules, 298.15 K, ±0.5 kcal/mol)**

{"radical": "[NH]CN1CCC(C(F)(F)F)C1", "anion": "[NH-]CN1CCC(C(F)(F)F)C1", "electron_affinity_kcal_per_mol": 29.6}
{"radical": "NCN1CC[C](C(N)=O)C1", "anion": "NCN1CC[C-](C(N)=O)C1", "electron_affinity_kcal_per_mol": 33.9}
{"radical": "[NH]CN1CCC(C(N)=O)C1", "anion": "[NH-]CN1CCC(C(N)=O)C1", "electron_affinity_kcal_per_mol": 34.1}
{"radical": "[NH]C(=O)C1CCN(CN)C1", "anion": "[NH-]C(=O)C1CCN(CN)C1", "electron_affinity_kcal_per_mol": 70.0}